Computed enthalpies of homolysis (gas phase, 298.15 K, machine-learned potential, ±1.9 kJ/mol)

**NC1CC(F)C(=O)O1**

bond	radicals formed	enthalpy of homolysis (kJ/mol)
C-N	[NH2] + O=C1O[CH]CC1F	386.6
C-H	NC1C[C](F)C(=O)O1 + [H]	391.1
C-H	N[C]1CC(F)C(=O)O1 + [H]	404.3
C-H	NC1[CH]C(F)C(=O)O1 + [H]	422.8
C-F	NC1C[CH]C(=O)O1 + [F]	433.9
N-H	[NH]C1CC(F)C(=O)O1 + [H]	438.0

**NC1CC(F)OC1=O**

bond	radicals formed	enthalpy of homolysis (kJ/mol)
C-H	N[C]1CC(F)OC1=O + [H]	338.3
C-N	[NH2] + O=C1[CH]CC(F)O1	341.7
N-H	[NH]C1CC(F)OC1=O + [H]	422.2
C-H	NC1C[C](F)OC1=O + [H]	425.9
C-H	NC1[CH]C(F)OC1=O + [H]	426.7
C-F	NC1C[CH]OC1=O + [F]	492.4

**NC1CC(N)C(=O)O1**

bond	radicals formed	enthalpy of homolysis (kJ/mol)
C-H	N[C]1CC(N)OC1=O + [H]	338.8
C-N	NC1C[CH]C(=O)O1 + [NH2]	341.3
C-N	[NH2] + NC1C[CH]OC1=O	384.3
C-H	N[C]1CC(N)C(=O)O1 + [H]	406.1
N-H	[NH]C1CC(N)OC1=O + [H]	419.7
C-H	NC1[CH]C(N)C(=O)O1 + [H]	419.9
N-H	[NH]C1CC(N)C(=O)O1 + [H]	434.7

**NC1CC(O)C(=O)O1**

bond	radicals formed	enthalpy of homolysis (kJ/mol)
C-H	NC1C[C](O)C(=O)O1 + [H]	356.7
C-O	NC1C[CH]C(=O)O1 + [OH]	377.8
C-N	[NH2] + O=C1O[CH]CC1O	388.1
C-H	N[C]1CC(O)C(=O)O1 + [H]	406.1
C-H	NC1[CH]C(O)C(=O)O1 + [H]	426.0
N-H	[NH]C1CC(O)C(=O)O1 + [H]	439.2
O-H	NC1CC([O])C(=O)O1 + [H]	451.2

**NC1CC(S)C(=O)O1**

bond	radicals formed	enthalpy of homolysis (kJ/mol)
C-S	NC1C[CH]C(=O)O1 + [SH]	285.9
C-H	NC1C[C](S)C(=O)O1 + [H]	351.4
S-H	NC1CC([S])C(=O)O1 + [H]	369.8
C-N	[NH2] + O=C1O[CH]CC1S	386.1
C-H	N[C]1CC(S)C(=O)O1 + [H]	404.6
C-H	NC1[CH]C(S)C(=O)O1 + [H]	418.4
N-H	[NH]C1CC(S)C(=O)O1 + [H]	435.0

**NC1CC([N+](=O)[O-])C(=O)O1**

bond	radicals formed	enthalpy of homolysis (kJ/mol)
C-N	NC1C[CH]C(=O)O1 + O=[N+][O-]	215.9
C-N	[NH2] + O=C1O[CH]CC1[N+](=O)[O-]	391.8
C-H	NC1C[C]([N+](=O)[O-])C(=O)O1 + [H]	408.1
C-H	N[C]1CC([N+](=O)[O-])C(=O)O1 + [H]	411.1
C-H	NC1[CH]C([N+](=O)[O-])C(=O)O1 + [H]	418.7
N-H	[NH]C1CC([N+](=O)[O-])C(=O)O1 + [H]	440.6

**NC1CC(c2ccccc2)C(=O)O1**

bond	radicals formed	enthalpy of homolysis (kJ/mol)
C-H	NC1C[C](c2ccccc2)C(=O)O1 + [H]	342.2
C-N	[NH2] + O=C1O[CH]CC1c1ccccc1	384.4
C-H	N[C]1CC(c2ccccc2)C(=O)O1 + [H]	403.0
C-C	NC1C[CH]C(=O)O1 + [c]1ccccc1	405.3
C-H	NC1[CH]C(c2ccccc2)C(=O)O1 + [H]	418.6
N-H	[NH]C1CC(c2ccccc2)C(=O)O1 + [H]	435.2
C-H	NC1CC(c2[c]cccc2)C(=O)O1 + [H]	470.3
C-H	NC1CC(c2c[c]ccc2)C(=O)O1 + [H]	471.9
C-H	NC1CC(c2cc[c]cc2)C(=O)O1 + [H]	472.8

**NC1CCC(=O)O1**

bond	radicals formed	enthalpy of homolysis (kJ/mol)
C-N	[NH2] + O=C1CC[CH]O1	383.5
C-H	NC1C[CH]C(=O)O1 + [H]	399.2
C-H	N[C]1CCC(=O)O1 + [H]	402.3
C-H	NC1[CH]CC(=O)O1 + [H]	416.4
N-H	[NH]C1CCC(=O)O1 + [H]	436.5